# Isomers of C6H10O2S, computed (gas phase, 298.15 K, ±0.8 kJ/mol)

| isomer | enthalpy above the lowest of these (kJ/mol) |
| --- | --- |
| CC(=O)OC/C=C/CS | 1.0 |
| CC(=O)OC/C=C\CS | 0.0 |